# Bonds broken and formed (calculated, isolated molecules, 298.15 K, bond dissociation enthalpies in kJ/mol, machine-learned potential, ±2 kJ/mol)

CCc1ncccc1S + ClCl (chlorine) -> Cl (hydrogen chloride) + Sc1cccnc1CCCl
Broken: H-C in CCc1ncccc1S 426, Cl-Cl in ClCl (chlorine) 242
Formed: H-Cl in Cl (hydrogen chloride) 431, C-Cl in Sc1cccnc1CCCl 359
ΔH = 668 - 790 = -122 kJ/mol